Computed conformers (gas phase, atoms numbered as in the SMILES, hydrogens last, ±0.4 kJ/mol)

**c1ccc2c3c([nH]c2c1)CNCC3**

| conformer | shape | relative energy (kJ/mol) |
| --- | --- | --- |
| 1 | differs in other angles | 0.0 |
| 2 | differs in other angles | 2.3 |

**C[Si](C)(C)COCOCCF**

| conformer | shape | relative energy (kJ/mol) |
| --- | --- | --- |
| 1 | C1-Si2-C5-O6 -60°; Si2-C5-O6-C7 -178°; C5-O6-C7-O8 65°; O6-C7-O8-C9 75°; C7-O8-C9-C10 -77° | 0.0 |
| 2 | C1-Si2-C5-O6 -61°; Si2-C5-O6-C7 176°; C5-O6-C7-O8 69°; O6-C7-O8-C9 69°; C7-O8-C9-C10 -94° | 2.2 |
| 3 | C1-Si2-C5-O6 -59°; Si2-C5-O6-C7 176°; C5-O6-C7-O8 -66°; O6-C7-O8-C9 -69°; C7-O8-C9-C10 -95° | 5.7 |
| 4 | C1-Si2-C5-O6 60°; Si2-C5-O6-C7 175°; C5-O6-C7-O8 -69°; O6-C7-O8-C9 -83°; C7-O8-C9-C10 65° | 6.6 |
| 5 | C1-Si2-C5-O6 61°; Si2-C5-O6-C7 -98°; C5-O6-C7-O8 -66°; O6-C7-O8-C9 -63°; C7-O8-C9-C10 176° | 7.7 |

**COC(=O)CNS(=O)(=O)c1cccc(S)c1**

| conformer | shape | relative energy (kJ/mol) |
| --- | --- | --- |
| 1 | C1-O2-C3-O4 -1°; O2-C3-C5-N6 -162°; C3-C5-N6-S7 91°; C5-N6-S7-O8 53°; N6-S7-C10-C11 91° | 0.0 |
| 2 | C1-O2-C3-O4 1°; O2-C3-C5-N6 -170°; C3-C5-N6-S7 -154°; C5-N6-S7-O8 159°; N6-S7-C10-C11 -76° | 6.7 |
| 3 | C1-O2-C3-O4 1°; O2-C3-C5-N6 160°; C3-C5-N6-S7 -84°; C5-N6-S7-O8 25°; N6-S7-C10-C11 104° | 8.2 |
| 4 | C1-O2-C3-O4 0°; O2-C3-C5-N6 -161°; C3-C5-N6-S7 85°; C5-N6-S7-O8 -27°; N6-S7-C10-C11 -110° | 9.4 |
| 5 | C1-O2-C3-O4 -5°; O2-C3-C5-N6 -28°; C3-C5-N6-S7 -71°; C5-N6-S7-O8 159°; N6-S7-C10-C11 106° | 10.6 |

**CP(C)CC(=O)OCc1ccco1**

| conformer | shape | relative energy (kJ/mol) |
| --- | --- | --- |
| 1 | C1-P2-C4-C5 -46°; P2-C4-C5-O6 -82°; C4-C5-O7-C8 -172°; C5-O7-C8-C9 80°; O7-C8-C9-C10 -95° | 0.0 |
| 2 | C1-P2-C4-C5 55°; P2-C4-C5-O6 87°; C4-C5-O7-C8 172°; C5-O7-C8-C9 -95°; O7-C8-C9-C10 -103° | 6.3 |
| 3 | C1-P2-C4-C5 61°; P2-C4-C5-O6 -80°; C4-C5-O7-C8 -177°; C5-O7-C8-C9 177°; O7-C8-C9-C10 -105° | 7.4 |
| 4 | C1-P2-C4-C5 -167°; P2-C4-C5-O6 -78°; C4-C5-O7-C8 -169°; C5-O7-C8-C9 80°; O7-C8-C9-C10 -88° | 8.4 |
| 5 | C1-P2-C4-C5 88°; P2-C4-C5-O6 106°; C4-C5-O7-C8 -180°; C5-O7-C8-C9 82°; O7-C8-C9-C10 -91° | 11.9 |

**CC(C)(C)C/C(=N/O)Oc1ccccc1**

| conformer | shape | relative energy (kJ/mol) |
| --- | --- | --- |
| 1 | C1-C2-C5-C6 -179°; C2-C5-C6-N7 100°; C6-N7-O8-H27 2°; C5-C6-O9-C10 -56°; C6-O9-C10-C11 143° | 0.0 |
| 2 | C1-C2-C5-C6 -59°; C2-C5-C6-N7 -97°; C6-N7-O8-H27 -2°; C5-C6-O9-C10 57°; C6-O9-C10-C11 -144° | 0.1 |
| 3 | C1-C2-C5-C6 -60°; C2-C5-C6-N7 -107°; C6-N7-O8-H27 178°; C5-C6-O9-C10 -133°; C6-O9-C10-C11 18° | 0.1 |
| 4 | C1-C2-C5-C6 55°; C2-C5-C6-N7 -105°; C6-N7-O8-H27 179°; C5-C6-O9-C10 118°; C6-O9-C10-C11 -13° | 1.4 |

**CC(=O)Nc1cccc(N(C2CCCCC2)[C@H](O)NO)c1**

| conformer | shape | relative energy (kJ/mol) |
| --- | --- | --- |
| 1 | C1-C2-N4-C5 -180°; C2-N4-C5-C6 166°; C8-C9-N10-C11 -109°; C9-N10-C11-C12 -85°; C9-N10-C17-O18 -87°; N10 on C11 equatorial | 0.0 |
| 2 | C1-C2-N4-C5 179°; C2-N4-C5-C6 169°; C8-C9-N10-C11 -70°; C9-N10-C11-C12 141°; C9-N10-C17-O18 -51°; N10 on C11 equatorial | 6.3 |
| 3 | C1-C2-N4-C5 3°; C2-N4-C5-C6 -48°; C8-C9-N10-C11 76°; C9-N10-C11-C12 -83°; C9-N10-C17-O18 -87°; N10 on C11 equatorial | 12.2 |
| 4 | C1-C2-N4-C5 3°; C2-N4-C5-C6 134°; C8-C9-N10-C11 11°; C9-N10-C11-C12 144°; C9-N10-C17-O18 29°; N10 on C11 equatorial; hydrogen bond O18-H···O20 2.12 Å | 15.1 |
| 5 | C1-C2-N4-C5 178°; C2-N4-C5-C6 3°; C8-C9-N10-C11 -105°; C9-N10-C11-C12 -84°; C9-N10-C17-O18 -97°; hydrogen bond O18-H···O20 2.08 Å | 30.4 |